## Calculated bond dissociation enthalpies of CC(C)c1cc(CC#N)[nH]n1 (isolated molecules, 298.15 K, ±2 kJ/mol)

| bond | radicals formed | bond dissociation enthalpy (kJ/mol) |
| --- | --- | --- |
| C-H | CC(C)c1[c]c(CC#N)[nH]n1 + [H] | 503 |
| C-C | C[CH]C + N#CCc1c[c]n[nH]1 | 449 |
| C-C | [CH2]c1cc(C(C)C)n[nH]1 + [C]#N | 445 |
| N-H | CC(C)C1=N[N]C(CC#N)=C1 + [H] | 439 |
| C-H | [CH2]C(C)c1cc(CC#N)[nH]n1 + [H] | 426 |
| C-C | CC(C)c1c[c][nH]n1 + [CH2]C#N | 424 |
| C-H | C[C](C)c1cc(CC#N)[nH]n1 + [H] | 365 |
| C-H | CC(C)c1cc([CH]C#N)[nH]n1 + [H] | 339 |
| C-C | [CH3] + C[CH]c1cc(CC#N)[nH]n1 | 329 |